# Calculated bond dissociation enthalpies (gas phase, 298.15 K, ±0.03 eV)

## COC(=O)c1c(SC)cccc1-c1ccccc1

bond: radicals formed | bond dissociation enthalpy (eV)
C-O: methyl radical, [CH3] + CSc1cccc(-c2ccccc2)c1C([O])=O | 3.816
C-O: methoxy radical, C[O] + CSc1cccc(-c2ccccc2)c1[C]=O | 4.263
C-C: CO[C]=O + CSc1[c]c(-c2ccccc2)ccc1 | 4.423
C-S: COC(=O)c1[c]cccc1-c1ccccc1 + C[S] | 3.762
C-S: COC(=O)c1c([S])cccc1-c1ccccc1 + methyl radical, [CH3] | 2.971
C-C: COC(=O)c1[c]cccc1SC + phenyl radical, [c]1ccccc1 | 5.126
C-H: [CH2]OC(=O)c1c(SC)cccc1-c1ccccc1 + hydrogen atom, [H] | 4.331
C-H: [CH2]Sc1cccc(-c2ccccc2)c1C(=O)OC + hydrogen atom, [H] | 4.148
C-H: COC(=O)c1c(SC)[c]ccc1-c1ccccc1 + hydrogen atom, [H] | 4.885
C-H: COC(=O)c1c(SC)c[c]cc1-c1ccccc1 + hydrogen atom, [H] | 4.884
C-H: COC(=O)c1c(-c2ccccc2)[c]ccc1SC + hydrogen atom, [H] | 4.908
C-H: COC(=O)c1c(SC)cccc1-c1[c]cccc1 + hydrogen atom, [H] | 4.898
C-H: COC(=O)c1c(SC)cccc1-c1c[c]ccc1 + hydrogen atom, [H] | 4.883
C-H: COC(=O)c1c(SC)cccc1-c1cc[c]cc1 + hydrogen atom, [H] | 4.895

## COC(=O)c1cccc(-c2ccccc2)c1CN

C-O: methyl radical, [CH3] + NCc1c(C([O])=O)cccc1-c1ccccc1 | 3.771
C-O: methoxy radical, C[O] + NCc1c([C]=O)cccc1-c1ccccc1 | 4.301
C-C: CO[C]=O + NCc1[c]cccc1-c1ccccc1 | 4.595
C-C: COC(=O)c1ccc[c]c1CN + phenyl radical, [c]1ccccc1 | 5.047
C-C: COC(=O)c1[c]c(-c2ccccc2)ccc1 + [CH2]N | 4.056
C-N: [CH2]c1c(C(=O)OC)cccc1-c1ccccc1 + amino radical, [NH2] | 3.240
C-H: [CH2]OC(=O)c1cccc(-c2ccccc2)c1CN + hydrogen atom, [H] | 4.301
C-H: COC(=O)c1[c]ccc(-c2ccccc2)c1CN + hydrogen atom, [H] | 4.912
C-H: COC(=O)c1c[c]cc(-c2ccccc2)c1CN + hydrogen atom, [H] | 4.899
C-H: COC(=O)c1cc[c]c(-c2ccccc2)c1CN + hydrogen atom, [H] | 4.883
C-H: COC(=O)c1cccc(-c2[c]cccc2)c1CN + hydrogen atom, [H] | 4.883
C-H: COC(=O)c1cccc(-c2c[c]ccc2)c1CN + hydrogen atom, [H] | 4.875
C-H: COC(=O)c1cccc(-c2cc[c]cc2)c1CN + hydrogen atom, [H] | 4.888
C-H: COC(=O)c1cccc(-c2ccccc2)c1[CH]N + hydrogen atom, [H] | 3.493
N-H: COC(=O)c1cccc(-c2ccccc2)c1C[NH] + hydrogen atom, [H] | 4.354

## COC(=O)c1cccc(Br)c1C#N

C-O: methyl radical, [CH3] + N#Cc1c(Br)cccc1C([O])=O | 3.853
C-O: methoxy radical, C[O] + N#Cc1c(Br)cccc1[C]=O | 4.341
C-C: CO[C]=O + N#Cc1[c]cccc1Br | 4.555
C-Br: COC(=O)c1ccc[c]c1C#N + bromine atom, [Br] | 3.511
C-C: COC(=O)c1[c]c(Br)ccc1 + [C]#N | 5.624
C-H: [CH2]OC(=O)c1cccc(Br)c1C#N + hydrogen atom, [H] | 4.332
C-H: COC(=O)c1[c]ccc(Br)c1C#N + hydrogen atom, [H] | 5.003
C-H: COC(=O)c1c[c]cc(Br)c1C#N + hydrogen atom, [H] | 4.924
C-H: COC(=O)c1cc[c]c(Br)c1C#N + hydrogen atom, [H] | 4.963